Calculated isomers (gas phase, 298.15 K)

**C10H12O4S (±0.03 eV)**

isomer: enthalpy above the lowest of these (eV)
- CS(=O)(=O)[C@@H](CC(=O)O)c1ccccc1: 0.000
- CS(=O)(=O)COC(=O)Cc1ccccc1: 0.616
- COc1ccc(COC(=O)OCS)cc1: 0.753
- CSCOC(=O)OCOc1ccccc1: 0.765
- CS(=O)(=O)c1cccc(C(=O)CCO)c1: 0.899
- CS(=O)(=O)CC(=O)c1cccc(CO)c1: 0.956
- CS(=O)(=O)[C@@H]1CC[C@@H](c2ccco2)C1=O: 1.370
- COCC(=O)c1cccc(S(C)(=O)=O)c1: 1.533

**C8H15BN4O5S2 (±0.04 eV)**

- NS(=O)(=O)[C@@]1(CCc2ncn[nH]2)CS[C@@H](CB(O)O)O1: 0.000
- O=S(=O)(COB(O)c1nnns1)NC1(CCO)CCC1: 2.548

**C13H23N5S (±0.04 eV)**

- C[C@@]1(N)CS[C@H]2CCCCC[C@@]2(Cc2nnn[nH]2)C1: 0.000
- CN[C@@]1(CC(C)(C)C)c2ncnnc2NCC[C@H]1S: 0.746
- C1CC[C@@]2(CCCc3nnns3)NNCCC[C@@H]2C1: 1.578
- NN[C@@]12CC[C@@H]1CN[C@@H](/N=N/[C@H]1CS[C@H]3CC[C@@H]13)C2: 3.169

**C11H13NO4 (±0.011 eV)**

- COC(=O)C/C(=N\O)c1ccc(OC)cc1: 0.000
- COC(=O)C/C(=N/O)c1ccc(OC)cc1: 0.082

**C4H10N2O3 (±0.018 eV)**

- O=C(NCO)NCCO: 0.000
- NCCOC(=O)OCN: 0.272
- NCOC(=O)[C@@H](O)CN: 0.279
- COCNC(=O)NCO: 0.323
- COCOC(=O)C(N)N: 0.842
- CON[C@@H](CN)C(=O)O: 1.914
- NCC[C@@H](O)C[N+](=O)[O-]: 3.121
- COC[C@@H](N)C[N+](=O)[O-]: 3.661

**C10H12N2O (±0.01 eV)**

- CCCC(=O)/N=C/c1ccncc1: 0.000
- CCCC(=O)/N=C\c1ccncc1: 0.129

**C10H14OS (±0.01 eV)**

- C=C[C@@H](C#CC)S/C=C/CCO: 0.000
- C=C[C@@H](C#CC)S/C=C\CCO: 0.044

**C6H9FOS (±0.008 eV)**

- C=C[C@@H](S)O/C=C/CF: 0.000
- C=C[C@@H](S)O/C=C\CF: 0.046